# Calculated deprotonation enthalpies (isolated molecules, 298.15 K, machine-learned potential, ±0.02 eV)

## O=[N+]([O-])CPCl

ion formed: atom; deprotonation enthalpy (eV)
O=[N+]([O-])[CH-]PCl: C; 14.385

## O=CCC(=O)C(O)CCO

O=C[CH-]C(=O)C(O)CCO: C; 14.076
O=CCC(=O)C([O-])CCO: O; 14.903
O=CCC(=O)[C-](O)CCO: C; 15.012

## CP(C)c1ccc(CCC2(C(=O)O)CCCN2)c(Cl)n1

CP(C)c1ccc(CCC2(C(=O)[O-])CCCN2)c(Cl)n1: O; 14.425